Binding of pairs of molecules, calculated (gas phase, best geometry found, against the relaxed molecules far apart, from a machine-learned potential, ±0.1 kcal/mol)

pair	energy gained on contact (kcal/mol)
O=C[C@@H]1C=CC1 with C1CCOC1	5.7
C=CCO with CC#N	5.7
SC=C=CCS with CC(N)=O	10.1
COC/C=C/P with CC(N)=O	6.7